**Bonds broken and formed, computed (isolated molecules, 298.15 K, bond dissociation enthalpies in kJ/mol, ±2 kJ/mol)**

COc1cc(O)no1 + hydrogen chloride (Cl) -> chloromethane (CCl) + Oc1cc(O)on1; broken C-O in COc1cc(O)no1 233.3, Cl-H in hydrogen chloride (Cl) 431.1; formed C-Cl in chloromethane (CCl) 349.7, O-H in Oc1cc(O)on1 327.4; ΔH 664.4 - 677.1 = -12.7 kJ/mol